Computed deprotonation enthalpy by substituent (gas phase, 298.15 K, from a machine-learned potential, ±0.5 kcal/mol)

substituent: molecule, product, deprotonation enthalpy (kcal/mol)
methylsulfonyl: COC(=O)CC(C)CS(C)(=O)=O, COC(=O)CC(C)[CH-]S(C)(=O)=O, 365.0
carbamoyl: COC(=O)CC(C)CC(N)=O, COC(=O)CC(C)[CH-]C(N)=O, 370.8
nitro: COC(=O)CC(C)C[N+](=O)[O-], COC(=O)CC(C)[CH-][N+](=O)[O-], 351.7
carboxy: COC(=O)CC(C)CC(=O)O, COC(=O)CC(C)[CH-]C(=O)O, 363.7
cyano: COC(=O)CC(C)CC#N, COC(=O)CC(C)[CH-]C#N, 371.1
formyl: COC(=O)CC(C)CC=O, COC(=O)CC(C)[CH-]C=O, 359.5
acetyl: COC(=O)CC(C)CC(C)=O, COC(=O)CC(C)[CH-]C(C)=O, 361.6